A distorted molecule, calculated positions (bohr) and forces (hartree/bohr, ±0.00018). Atoms in the order of the SMILES, hydrogens last

CC(=O)C[C@H](OC(C)=O)c1ccccc1:

Energy above the relaxed shape: 0.0088 hartree

atom  x (bohr)  y (bohr)  z (bohr)  Fx (hartree/bohr)  Fy (hartree/bohr)  Fz (hartree/bohr)
C1    -4.706    1.553     5.902     -0.0013            0.0024             0.0159
C2    -4.040    1.656     3.147     0.0020             0.0089             -0.0048
O3    -5.581    2.048     1.501     0.0001             -0.0027            0.0024
C4    -1.226    1.399     2.520     -0.0163            0.0126             -0.0052
C5    -0.803    0.733     -0.221    0.0161             -0.0046            0.0101
O6    -1.740    -1.773    -0.539    -0.0026            -0.0089            0.0157
C7    -2.408    -2.442    -2.862    -0.0085            0.0147             -0.0307
C8    -3.467    -5.043    -2.979    0.0069             -0.0028            0.0037
O9    -2.262    -1.051    -4.684    0.0031             -0.0058            0.0124
C10   1.958     0.780     -0.867    0.0108             0.0150             -0.0196
C11   3.611     -1.045    0.042     0.0211             0.0206             -0.0156
C12   6.203     -0.906    -0.613    -0.0293            0.0073             0.0100
C13   7.094     1.038     -2.117    0.0314             -0.0148            -0.0058
C14   5.462     2.794     -3.100    -0.0101            0.0168             -0.0100
C15   2.913     2.684     -2.488    -0.0146            -0.0012            0.0068
H16   -6.690    2.128     6.301     0.0159             -0.0058            -0.0068
H17   -4.372    -0.403    6.563     -0.0028            0.0091             -0.0008
H18   -3.391    2.794     6.988     -0.0092            -0.0094            -0.0073
H19   -0.334    3.232     2.955     -0.0017            -0.0065            -0.0014
H20   -0.400    -0.003    3.704     0.0093             -0.0106            0.0116
H21   -1.859    1.959     -1.405    -0.0080            0.0119             -0.0119
H22   -1.995    -6.383    -2.448    -0.0045            -0.0019            0.0027
H23   -4.125    -5.438    -4.850    0.0011             -0.0003            -0.0110
H24   -5.078    -5.170    -1.746    -0.0026            -0.0034            0.0103
H25   2.903     -2.470    1.244     -0.0033            -0.0162            0.0107
H26   7.451     -2.228    0.211     0.0126             -0.0131            0.0035
H27   9.127     1.079     -2.650    -0.0183            0.0008             0.0067
H28   6.160     4.252     -4.387    -0.0036            -0.0049            0.0060
H29   1.591     4.085     -3.254    0.0063             -0.0070            0.0024